Bond lengths and angles, computed (isolated molecules, atoms numbered as in the SMILES, hydrogens last)

**C#C[C@H]1C[C@H](C2CC2)OC1=O**

bond: length (Å)
C1#C2: 1.205
C2-C3: 1.461
C3-C4: 1.529
C4-C5: 1.524
C5-C6: 1.489
C6-C7: 1.499
C7-C8: 1.502
C5-O9: 1.449
O9-C10: 1.351
C10=O11: 1.193
C10-C3: 1.535
C8-C6: 1.504
C1-H12: 1.062
C3-H13: 1.087
C4-H14: 1.090
C4-H15: 1.086
C5-H16: 1.094
C6-H17: 1.082
C7-H18: 1.080
C7-H19: 1.078
C8-H20: 1.080
C8-H21: 1.078

angle: value (degrees)
C1-C2-C3: 178.1
C2-C3-C4: 112.4
C2-C3-C10: 109.5
C4-C3-C10: 101.6
C3-C4-C5: 102.0
C4-C5-C6: 115.3
C4-C5-O9: 104.2
C6-C5-O9: 109.4
C5-C6-C7: 119.1
C5-C6-C8: 117.9
C7-C6-C8: 60.0
C6-C7-C8: 60.2
C7-C8-C6: 59.8
C5-O9-C10: 110.9

**C#C[C@H]1C[C@@H](C2CC2)OC1=O**

bond: length (Å)
C1#C2: 1.204
C2-C3: 1.453
C3-C4: 1.526
C4-C5: 1.523
C5-C6: 1.489
C6-C7: 1.504
C7-C8: 1.502
C5-O9: 1.447
O9-C10: 1.353
C10=O11: 1.192
C10-C3: 1.532
C8-C6: 1.499
C1-H12: 1.061
C3-H13: 1.094
C4-H14: 1.090
C4-H15: 1.087
C5-H16: 1.095
C6-H17: 1.082
C7-H18: 1.078
C7-H19: 1.080
C8-H20: 1.078
C8-H21: 1.080

angle: value (degrees)
C1-C2-C3: 178.6
C2-C3-C4: 115.9
C2-C3-C10: 113.5
C4-C3-C10: 102.1
C3-C4-C5: 101.9
C4-C5-C6: 115.2
C4-C5-O9: 104.5
C6-C5-O9: 109.5
C5-C6-C7: 117.8
C5-C6-C8: 119.1
C7-C6-C8: 60.0
C6-C7-C8: 59.8
C7-C8-C6: 60.2
C5-O9-C10: 111.1

**FC(F)[C@H](Br)CCc1ccncc1**

bond: length (Å)
F1-C2: 1.353
C2-F3: 1.361
C2-C4: 1.514
C4-Br5: 1.948
C4-C6: 1.516
C6-C7: 1.530
C7-C8: 1.503
C8:C9: 1.391
C9:C10: 1.391
C10:N11: 1.334
N11:C12: 1.337
C12:C13: 1.388
C13:C8: 1.394
C2-H14: 1.088
C4-H15: 1.088
C6-H16: 1.089
C6-H17: 1.093
C7-H18: 1.091
C7-H19: 1.090
C9-H20: 1.082
C10-H21: 1.082
C12-H22: 1.082
C13-H23: 1.082

angle: value (degrees)
F1-C2-F3: 107.0
F1-C2-C4: 111.1
F3-C2-C4: 108.2
C2-C4-Br5: 107.4
C2-C4-C6: 112.9
Br5-C4-C6: 111.7
C4-C6-C7: 113.6
C6-C7-C8: 112.3
C7-C8-C9: 121.6
C7-C8-C13: 121.3
C9-C8-C13: 117.0
C8-C9-C10: 119.4
C9-C10-N11: 123.9
C10-N11-C12: 116.5

**O/N=C(\CCl)Cc1ccccc1**

bond: length (Å)
O1-N2: 1.403
N2=C3: 1.279
C3-C4: 1.496
C4-Cl5: 1.792
C3-C6: 1.502
C6-C7: 1.510
C7:C8: 1.393
C8:C9: 1.392
C9:C10: 1.389
C10:C11: 1.392
C11:C12: 1.389
C12:C7: 1.396
O1-H13: 0.959
C4-H14: 1.087
C4-H15: 1.081
C6-H16: 1.090
C6-H17: 1.089
C8-H18: 1.082
C9-H19: 1.081
C10-H20: 1.081
C11-H21: 1.081
C12-H22: 1.083

angle: value (degrees)
O1-N2-C3: 112.6
N2-C3-C4: 124.5
N2-C3-C6: 116.5
C4-C3-C6: 118.9
C3-C4-Cl5: 110.1
C3-C6-C7: 111.3
C6-C7-C8: 121.0
C6-C7-C12: 120.0
C8-C7-C12: 119.0
C7-C8-C9: 120.6
C8-C9-C10: 120.1
C9-C10-C11: 119.7
C10-C11-C12: 120.1
C11-C12-C7: 120.6

**C#CC/C=C/C(C)(C)C**

bond: length (Å)
C1#C2: 1.205
C2-C3: 1.460
C3-C4: 1.507
C4=C5: 1.331
C5-C6: 1.506
C6-C7: 1.524
C6-C8: 1.532
C6-C9: 1.532
C1-H10: 1.061
C3-H11: 1.093
C3-H12: 1.093
C4-H13: 1.083
C5-H14: 1.087
C7-H15: 1.090
C7-H16: 1.090
C7-H17: 1.090
C8-H18: 1.091
C8-H19: 1.090
C8-H20: 1.091
C9-H21: 1.091
C9-H22: 1.090
C9-H23: 1.091

angle: value (degrees)
C1-C2-C3: 179.7
C2-C3-C4: 114.7
C3-C4-C5: 125.2
C4-C5-C6: 126.7
C5-C6-C7: 112.7
C5-C6-C8: 108.3
C5-C6-C9: 108.2
C7-C6-C8: 109.3
C7-C6-C9: 109.3
C8-C6-C9: 108.9

**CC/C=C/C=N\CC**

bond: length (Å)
C1-C2: 1.520
C2-C3: 1.496
C3=C4: 1.340
C4-C5: 1.462
C5=N6: 1.276
N6-C7: 1.461
C7-C8: 1.516
C1-H9: 1.089
C1-H10: 1.088
C1-H11: 1.090
C2-H12: 1.093
C2-H13: 1.094
C3-H14: 1.087
C4-H15: 1.081
C5-H16: 1.089
C7-H17: 1.094
C7-H18: 1.094
C8-H19: 1.088
C8-H20: 1.090
C8-H21: 1.088

angle: value (degrees)
C1-C2-C3: 115.1
C2-C3-C4: 126.2
C3-C4-C5: 120.8
C4-C5-N6: 128.2
C5-N6-C7: 118.6
N6-C7-C8: 109.8